Relaxed molecules, calculated positions (Å). Atoms in no particular order

| atom | x (Å) | y (Å) | z (Å) |
| --- | --- | --- | --- |
| O1 | 0.462 | -2.643 | 2.772 |
| C2 | 2.242 | 0.186 | -2.657 |
| C3 | 0.094 | 0.867 | -3.715 |
| C4 | -1.892 | 0.139 | 1.349 |
| O5 | -2.754 | 0.677 | 1.977 |
| O6 | -1.202 | 0.863 | 0.414 |
| C7 | 0.489 | 1.132 | -1.210 |
| C8 | -1.417 | -1.261 | 1.648 |
| C9 | -0.625 | 0.267 | -0.700 |
| H10 | 2.881 | 0.067 | -1.793 |
| C11 | 1.014 | 0.693 | -2.546 |
| H12 | 0.116 | 2.159 | -1.242 |
| H13 | 0.567 | 0.537 | -4.638 |
| H14 | 1.263 | 1.096 | -0.444 |
| H15 | 1.055 | -0.299 | 4.266 |
| O16 | 1.114 | -0.647 | 1.445 |
| H17 | 2.631 | -0.126 | -3.615 |
| C18 | 0.074 | -0.284 | 3.799 |
| H19 | -0.192 | 0.727 | 3.504 |
| H20 | -2.099 | -1.713 | 2.363 |
| S21 | 0.222 | -1.296 | 2.362 |
| H22 | -0.191 | 1.914 | -3.828 |
| H23 | -0.821 | 0.291 | -3.573 |
| O24 | -1.024 | -0.761 | -1.154 |
| H25 | -1.336 | -1.871 | 0.752 |
| H26 | -0.672 | -0.714 | 4.462 |

Bonds of each atom but hydrogen, with their lengths:
O1: S21 1.428
C2: H10 1.081, C11 1.333, H17 1.080
C3: C11 1.498, H13 1.088, H22 1.091, H23 1.090
C4: O5 1.195, O6 1.369, C8 1.508
O5: C4 1.195
O6: C4 1.369, C9 1.389
C7: C9 1.500, C11 1.501, H12 1.093, H14 1.090
C8: C4 1.508, H20 1.087, S21 1.788, H25 1.087
C9: O6 1.389, C7 1.500, O24 1.193
C11: C2 1.333, C3 1.498, C7 1.501
O16: S21 1.434
C18: H15 1.087, H19 1.086, S21 1.764, H26 1.087
S21: O1 1.428, C8 1.788, O16 1.434, C18 1.764
O24: C9 1.193

Double bonds: O1=S21, C2=C11, C4=O5, C9=O24, O16=S21

SMILES: C=C(C)CC(=O)OC(=O)CS(C)(=O)=O

Atoms in the order of the SMILES: C2, C11, C3, C7, C9, O24, O6, C4, O5, C8, S21, C18, O16, O1


| atom | x (Å) | y (Å) | z (Å) |
| --- | --- | --- | --- |
| Si1 | 2.263 | 2.176 | 1.408 |
| H2 | -0.769 | -2.184 | -0.419 |
| C3 | -1.505 | -1.470 | -0.763 |
| C4 | 2.062 | 0.349 | 1.107 |
| H5 | 2.883 | -0.301 | 1.390 |
| H6 | -2.730 | -1.062 | -2.548 |
| C7 | -2.314 | -1.846 | -1.928 |
| C8 | -0.206 | 0.482 | 0.138 |
| H9 | -0.208 | 1.554 | 0.305 |
| O10 | -2.859 | -1.929 | -0.615 |
| H11 | 3.527 | 2.399 | 2.134 |
| H12 | 1.146 | 2.711 | 2.213 |
| C13 | -1.296 | -0.051 | -0.441 |
| H14 | -2.122 | 0.598 | -0.706 |
| H15 | 2.305 | 2.928 | 0.136 |
| H16 | 0.978 | -1.317 | 0.437 |
| C17 | 0.979 | -0.241 | 0.565 |
| H18 | -2.133 | -2.797 | -2.413 |

Bonds of each atom but hydrogen, with their lengths:
Si1: C4 1.863, H11 1.475, H12 1.477, H15 1.478
C3: H2 1.082, C7 1.467, O10 1.437, C13 1.470
C4: Si1 1.863, H5 1.085, C17 1.347
C7: C3 1.467, H6 1.083, O10 1.424, H18 1.083
C8: H9 1.085, C13 1.344, C17 1.452
O10: C3 1.437, C7 1.424
C13: C3 1.470, C8 1.344, H14 1.083
C17: C4 1.347, C8 1.452, H16 1.084

Double bonds: C4=C17, C8=C13

C4=C17 Z: Si1 and C8 on the same side
C8=C13 Z: C17 and C3 on the same side

SMILES: [SiH3]/C=C\C=C/[C@@H]1CO1

Atoms in the order of the SMILES: Si1, C4, C17, C8, C13, C3, C7, O10